**Conformers (calculated, gas phase, atoms numbered as in the SMILES, hydrogens last, ±0.4 kJ/mol)**

CCOc1ccccc1NC(=O)Nc1ccccc1

conformer: shape | ΔE (kJ/mol)
- 1: C1-C2-O3-C4 -179°; C2-O3-C4-C5 -2°; C8-C9-N10-C11 2°; C9-N10-C11-O12 1°; N10-C11-N13-C14 -7° | 0.00
- 2: C1-C2-O3-C4 180°; C2-O3-C4-C5 0°; C8-C9-N10-C11 4°; C9-N10-C11-O12 2°; N10-C11-N13-C14 -178° | 2.92
- 3: C1-C2-O3-C4 178°; C2-O3-C4-C5 2°; C8-C9-N10-C11 -7°; C9-N10-C11-O12 -1°; N10-C11-N13-C14 -178° | 3.10
- 4: C1-C2-O3-C4 76°; C2-O3-C4-C5 7°; C8-C9-N10-C11 -14°; C9-N10-C11-O12 1°; N10-C11-N13-C14 179° | 7.98
- 5: C1-C2-O3-C4 179°; C2-O3-C4-C5 72°; C8-C9-N10-C11 -17°; C9-N10-C11-O12 1°; N10-C11-N13-C14 -180° | 12.12

CN(C)c1ccccc1C(=O)N[C@@H]1CC[C@H]2OCCC[C@H]12

- 1: C1-N2-C4-C5 108°; C8-C9-C10-O11 -23°; C9-C10-N12-C13 180°; C10-N12-C13-C14 -155°; C15 on C16 equatorial; C13 on C21 equatorial | 0.00
- 2: C1-N2-C4-C5 -108°; C8-C9-C10-O11 25°; C9-C10-N12-C13 -180°; C10-N12-C13-C14 -75°; C15 on C16 equatorial; C13 on C21 equatorial | 1.16
- 3: C1-N2-C4-C5 -21°; C8-C9-C10-O11 -21°; C9-C10-N12-C13 -179°; C10-N12-C13-C14 -150° | 24.53
- 4: C1-N2-C4-C5 106°; C8-C9-C10-O11 -20°; C9-C10-N12-C13 -179°; C10-N12-C13-C14 -148° | 24.65

N#C[C@@H]1CCC[C@@H](Br)C1

- 1: C2 on C3 equatorial; Br8 on C7 axial | 0.00
- 2: C2 on C3 axial; Br8 on C7 equatorial | 0.23
- 3: differs in other angles | 26.96

N#C[C@@H]1CCC[C@H](Br)C1

- 1: C2 on C3 equatorial; Br8 on C7 equatorial | 0.00
- 2: C2 on C3 axial; Br8 on C7 axial | 11.02
- 3: differs in other angles | 26.11

CC(=O)[C@@H]1CCC(=O)[C@@H](CO)C1

- 1: C1-C2-C4-C5 -78°; C7-C9-C10-O11 58°; C9-C10-O11-H24 -72°; hydrogen bond O11-H···O8 2.25 Å | 0.00
- 2: C1-C2-C4-C5 -160°; C7-C9-C10-O11 -63°; C9-C10-O11-H24 65°; hydrogen bond O11-H···O8 2.12 Å | 2.69
- 3: C1-C2-C4-C5 -153°; C7-C9-C10-O11 -66°; C9-C10-O11-H24 36°; hydrogen bond O11-H···O8 2.15 Å | 2.84
- 4: C1-C2-C4-C5 -66°; C7-C9-C10-O11 64°; C9-C10-O11-H24 -176° | 3.21
- 5: C1-C2-C4-C5 -66°; C7-C9-C10-O11 -45°; C9-C10-O11-H24 -47° | 4.82

O=C1OC[C@@H]([C@@H]2CO2)[C@@H]1Oc1ccccc1

- 1: C4-C5-C6-C7 138°; C5-C9-O10-C11 152°; C9-O10-C11-C12 22° | 0.00
- 2: C4-C5-C6-C7 24°; C5-C9-O10-C11 160°; C9-O10-C11-C12 19° | 4.09
- 3: C4-C5-C6-C7 -106°; C5-C9-O10-C11 80°; C9-O10-C11-C12 -3° | 6.41
- 4: C4-C5-C6-C7 27°; C5-C9-O10-C11 79°; C9-O10-C11-C12 -180° | 7.34
- 5: C4-C5-C6-C7 -105°; C5-C9-O10-C11 163°; C9-O10-C11-C12 16° | 7.98